# Calculated conformers (gas phase, atoms numbered as in the SMILES, hydrogens last, from a machine-learned potential, ±0.1 kcal/mol)

## C=CNC(=O)c1ccc(NC)cc1

conformer  shape                                                                      relative energy (kcal/mol)
1          C1-C2-N3-C4 177°; C2-N3-C4-O5 -1°; N3-C4-C6-C7 162°; C8-C9-N10-C11 -167°   0.00
2          C1-C2-N3-C4 -176°; C2-N3-C4-O5 1°; N3-C4-C6-C7 20°; C8-C9-N10-C11 166°     0.03
3          C1-C2-N3-C4 3°; C2-N3-C4-O5 1°; N3-C4-C6-C7 -159°; C8-C9-N10-C11 -166°     2.14
4          C1-C2-N3-C4 -175°; C2-N3-C4-O5 157°; N3-C4-C6-C7 147°; C8-C9-N10-C11 15°   3.21
5          C1-C2-N3-C4 -176°; C2-N3-C4-O5 157°; N3-C4-C6-C7 147°; C8-C9-N10-C11 -16°  3.29

## C=CNC(=O)c1cccnc1/N=N/c1nc(C)n(C)n1

conformer  shape                                                                                                                              relative energy (kcal/mol)
1          C1-C2-N3-C4 -179°; C2-N3-C4-O5 0°; N3-C4-C6-C7 177°; N10-C11-N12-N13 17°; N12-N13-C14-N15 -1°; hydrogen bond N3-H···N12 1.89 Å     0.00
2          C1-C2-N3-C4 179°; C2-N3-C4-O5 1°; N3-C4-C6-C7 -176°; N10-C11-N12-N13 -19°; N12-N13-C14-N15 2°; hydrogen bond N3-H···N12 1.89 Å     0.12
3          C1-C2-N3-C4 179°; C2-N3-C4-O5 0°; N3-C4-C6-C7 -176°; N10-C11-N12-N13 -21°; N12-N13-C14-N15 -174°; hydrogen bond N3-H···N12 1.89 Å  1.76
4          C1-C2-N3-C4 -179°; C2-N3-C4-O5 -1°; N3-C4-C6-C7 174°; N10-C11-N12-N13 24°; N12-N13-C14-N15 175°; hydrogen bond N3-H···N12 1.90 Å   2.08
5          C1-C2-N3-C4 0°; C2-N3-C4-O5 0°; N3-C4-C6-C7 177°; N10-C11-N12-N13 21°; N12-N13-C14-N15 174°; hydrogen bond N3-H···N12 1.88 Å       4.19